Tautomeric equilibria (computed, isolated molecules, 298.15 K, machine-learned potential, ±1.8 kJ/mol)

tautomer A: tautomer B; ΔH (A to B) (kJ/mol); ΔG (A to B) (kJ/mol); B at equilibrium (%)
- C=CCC(=O)NCC(C)C: C=CC=C(O)NCC(C)C; 80.5; 81.0; <1
- C=CCC(=O)NCC(C)C: C=CCC(O)=NCC(C)C; 56.9; 60.3; <1
- C=CCC(=O)NCC(F)(F)F: C=CC=C(O)NCC(F)(F)F; 86.2; 86.7; <1
- C=CCC(=O)NCC(F)(F)F: C=CCC(O)=NCC(F)(F)F; 57.3; 59.0; <1
- C=CCC(=O)NCCC: C=CC=C(O)NCCC; 83.4; 85.0; <1
- C=CCC(=O)NCCC: C=CCC(O)=NCCC; 59.3; 60.9; <1
- C=CCC(=O)NCCN: C=CC=C(O)NCCN; 73.0; 78.3; <1
- C=CCC(=O)NCCN: C=CCC(O)=NCCN; 49.4; 53.1; <1
- C=CCC(=O)NCCc1ccccc1: C=CC=C(O)NCCc1ccccc1; 82.9; 83.2; <1
- C=CCC(=O)NCCc1ccccc1: C=CCC(O)=NCCc1ccccc1; 59.0; 60.8; <1
- C=CCC(=O)NCN: C=CCC(O)=NCN; 53.4; 55.3; <1
- C=CCC(=O)NCN: C=CC=C(O)NCN; 78.4; 82.4; <1
- C=CCC(=O)NCN(C)C: C=CCC(O)=NCN(C)C; 40.9; 44.3; <1
- C=CCC(=O)NCN(C)C: C=CC=C(O)NCN(C)C; 70.7; 74.9; <1
- C=CCC(=O)NCOC: C=CCC(O)=NCOC; 55.0; 56.3; <1
- C=CCC(=O)NCOC: C=CC=C(O)NCOC; 79.9; 82.2; <1